Geometry and vibrations of O=[N+]([O-])c1ccc(CSC[C@H]2CO2)cc1, C10H11NO3S, calculated (gas phase, Å, at the energy minimum)

26
O=[N+]([O-])c1ccc(CSC[C@H]2CO2)cc1
C 0.20 -1.01 1.98
C -0.42 -2.24 1.79
C -1.16 -0.03 0.25
C -0.17 0.10 1.22
C 0.58 2.14 -2.81
H -2.56 -1.38 -0.70
C -1.79 -1.26 0.04
H 3.00 0.92 -1.29
C 0.51 1.42 1.43
O -2.91 -3.70 -0.27
C -1.40 -2.34 0.82
H 0.59 1.65 2.49
H 0.98 -0.92 2.72
H 1.97 3.25 -1.52
C 2.01 1.14 -0.91
H -0.15 -3.11 2.37
H 0.37 1.13 -3.16
O 0.00 2.47 -1.55
H -1.44 0.82 -0.35
S 2.24 1.42 0.86
H 1.38 0.26 -1.06
H -0.03 2.22 0.93
N -2.06 -3.63 0.60
O -1.71 -4.57 1.31
H 0.53 2.92 -3.56
C 1.43 2.32 -1.63

Frequencies (harmonic, cm-1): 23, 40, 56, 74, 77, 109, 143, 216, 234, 249, 313, 355, 372, 396, 419, 447, 503, 529, 635, 641, 696, 717, 747, 776, 792, 816, 852, 853, 872, 874, 884, 945, 956, 987, 1000, 1036, 1099, 1101, 1119, 1133, 1162, 1171, 1180, 1199, 1230, 1241, 1265, 1282, 1292, 1336, 1350, 1386, 1432, 1447, 1458, 1475, 1531, 1534, 1583, 1648, 1655, 3050, 3070, 3107, 3114, 3135, 3146, 3188, 3201, 3212, 3233, 3235
Zero-point energy: 524 kJ/mol
Entropy at 298.15 K (vibrations below 60 cm^-1 counted as 60): 501.2 J/(mol K)
Rotational constants (GHz): 1.035, 0.277, 0.238